# Calculated reaction enthalpies from bond strengths (isolated molecules, 298.15 K, bond dissociation enthalpies in kJ/mol, ±1.8 kJ/mol)

S=C=NCCl + F → FC(Cl)N=C=S + [H][H]; broken C-H in S=C=NCCl 368.9, F-H in F 570.3; formed C-F in FC(Cl)N=C=S 425.9, H-H in [H][H] 435.4; ΔH 939.2 - 861.3 = 77.9 kJ/mol